**Vibrations (calculated, gas phase, harmonic)**

**O[C@H]([C@H]1CCSC1)[C@H](NCc1cncnn1)Nc1ccccn1, C15H20N6OS**

Harmonic vibrations (cm^-1): 24, 30, 46, 53, 61, 74, 80, 85, 101, 142, 166, 172, 193, 197, 222, 233, 268, 300, 332, 359, 381, 384, 410, 413, 446, 478, 500, 522, 529, 572, 599, 619, 633, 640, 657, 702, 739, 746, 764, 777, 787, 817, 843, 858, 865, 883, 900, 903, 909, 937, 980, 982, 999, 1000, 1000, 1004, 1038, 1041, 1062, 1077, 1082, 1084, 1087, 1117, 1120, 1136, 1149, 1156, 1162, 1169, 1188, 1217, 1218, 1241, 1250, 1264, 1277, 1292, 1303, 1309, 1314, 1341, 1360, 1363, 1364, 1366, 1397, 1400, 1410, 1424, 1445, 1454, 1477, 1486, 1496, 1506, 1518, 1522, 1542, 1562, 1610, 1620, 1652, 3028, 3035, 3041, 3047, 3063, 3066, 3100, 3104, 3116, 3120, 3126, 3167, 3171, 3182, 3198, 3206, 3220, 3497, 3608, 3818
Zero-point energy: 221.4 kcal/mol
Entropy at 298.15 K (vibrations below 60 cm^-1 counted as 60): 634.6 J/(mol K)
Rotational constants (GHz): 0.506, 0.131, 0.122

**O[C@H]([C@H]1CCSC1)[C@@H](NCc1cncnn1)Nc1ccccn1, C15H20N6OS**

Harmonic vibrations (cm^-1): 24, 29, 33, 48, 52, 58, 76, 97, 117, 156, 167, 178, 197, 213, 231, 275, 295, 366, 374, 382, 384, 395, 412, 461, 501, 520, 527, 546, 596, 619, 639, 644, 648, 662, 702, 734, 748, 762, 786, 789, 803, 816, 840, 854, 864, 873, 900, 905, 919, 940, 981, 986, 999, 1004, 1005, 1014, 1031, 1034, 1054, 1060, 1074, 1079, 1087, 1115, 1129, 1140, 1159, 1168, 1172, 1181, 1193, 1214, 1224, 1241, 1260, 1274, 1287, 1299, 1302, 1310, 1316, 1334, 1345, 1354, 1364, 1386, 1403, 1414, 1426, 1446, 1455, 1486, 1495, 1502, 1504, 1506, 1528, 1532, 1558, 1564, 1616, 1630, 1660, 3009, 3028, 3036, 3037, 3048, 3057, 3064, 3089, 3113, 3117, 3125, 3179, 3179, 3186, 3201, 3210, 3223, 3451, 3542, 3556
Zero-point energy: 222.3 kcal/mol
Entropy at 298.15 K (vibrations below 60 cm^-1 counted as 60): 624.4 J/(mol K)
Rotational constants (GHz): 0.258, 0.184, 0.131

**O[C@H]([C@@H]1CCSC1)[C@@H](NCc1cncnn1)Nc1ccccn1, C15H20N6OS**

Harmonic vibrations (cm^-1): 16, 22, 27, 42, 57, 65, 86, 93, 113, 141, 158, 185, 208, 236, 253, 267, 334, 351, 370, 386, 391, 408, 414, 490, 493, 512, 533, 547, 551, 618, 634, 641, 650, 676, 680, 705, 711, 745, 751, 787, 789, 822, 849, 860, 866, 895, 904, 920, 924, 934, 955, 980, 981, 992, 1000, 1002, 1003, 1036, 1042, 1063, 1065, 1069, 1086, 1109, 1121, 1135, 1136, 1156, 1167, 1172, 1173, 1209, 1219, 1244, 1246, 1274, 1288, 1302, 1306, 1308, 1313, 1331, 1344, 1354, 1361, 1374, 1394, 1412, 1424, 1442, 1446, 1464, 1487, 1490, 1498, 1504, 1512, 1519, 1541, 1572, 1617, 1618, 1656, 3025, 3044, 3055, 3060, 3062, 3074, 3086, 3098, 3111, 3123, 3149, 3173, 3181, 3184, 3199, 3215, 3220, 3527, 3603, 3617
Zero-point energy: 222.2 kcal/mol
Entropy at 298.15 K (vibrations below 60 cm^-1 counted as 60): 622.4 J/(mol K)
Rotational constants (GHz): 0.328, 0.164, 0.127

**O[C@H]([C@H]1CCSC1)[C@H]1OCN[C@H]2NCC[C@H]21, C11H20N2O2S**

Harmonic vibrations (cm^-1): 42, 54, 68, 78, 113, 140, 172, 184, 198, 240, 264, 296, 350, 378, 384, 428, 437, 449, 500, 555, 572, 606, 659, 692, 703, 763, 776, 785, 833, 846, 860, 883, 902, 909, 927, 945, 956, 976, 999, 1021, 1034, 1047, 1072, 1079, 1092, 1111, 1113, 1130, 1143, 1158, 1171, 1194, 1212, 1220, 1225, 1239, 1245, 1278, 1287, 1296, 1300, 1303, 1313, 1322, 1348, 1355, 1364, 1374, 1381, 1385, 1405, 1406, 1418, 1447, 1456, 1487, 1492, 1496, 1501, 1507, 1508, 1543, 2962, 2978, 3015, 3032, 3033, 3038, 3042, 3050, 3052, 3065, 3066, 3082, 3110, 3117, 3128, 3135, 3137, 3509, 3570, 3801
Zero-point energy: 199.2 kcal/mol
Entropy at 298.15 K (vibrations below 60 cm^-1 counted as 60): 513.2 J/(mol K)
Rotational constants (GHz): 0.890, 0.267, 0.251

**O[C@H]([C@H]1CCSC1)[C@@H]1OCN[C@H]2NCC[C@H]21, C11H20N2O2S**

Harmonic vibrations (cm^-1): 31, 46, 65, 100, 102, 139, 174, 184, 207, 236, 266, 323, 356, 382, 415, 428, 446, 467, 496, 501, 558, 593, 653, 683, 702, 710, 763, 774, 815, 843, 876, 897, 902, 906, 922, 939, 982, 993, 1003, 1023, 1036, 1050, 1058, 1076, 1082, 1112, 1121, 1130, 1145, 1157, 1178, 1192, 1202, 1218, 1219, 1233, 1242, 1276, 1283, 1292, 1299, 1304, 1325, 1336, 1345, 1350, 1365, 1370, 1376, 1394, 1409, 1416, 1420, 1445, 1460, 1487, 1494, 1496, 1506, 1508, 1510, 1543, 2977, 2997, 3011, 3024, 3030, 3035, 3038, 3052, 3056, 3066, 3077, 3089, 3106, 3110, 3114, 3127, 3137, 3549, 3592, 3787
Zero-point energy: 199.2 kcal/mol
Entropy at 298.15 K (vibrations below 60 cm^-1 counted as 60): 511.8 J/(mol K)
Rotational constants (GHz): 0.951, 0.255, 0.245

**O[C@H]([C@H]1CCSC1)[C@@H]1OCN[C@H]2NCC[C@@H]21, C11H20N2O2S**

Harmonic vibrations (cm^-1): 34, 44, 53, 90, 108, 121, 159, 182, 204, 249, 262, 306, 346, 355, 422, 432, 453, 487, 496, 522, 526, 618, 673, 689, 706, 749, 772, 797, 822, 825, 840, 892, 904, 916, 945, 954, 981, 997, 1007, 1016, 1046, 1061, 1070, 1075, 1083, 1108, 1113, 1130, 1140, 1177, 1187, 1195, 1213, 1232, 1239, 1248, 1251, 1275, 1286, 1300, 1309, 1314, 1322, 1338, 1349, 1351, 1358, 1364, 1388, 1397, 1407, 1408, 1420, 1457, 1465, 1490, 1492, 1498, 1505, 1510, 1527, 1529, 2969, 2978, 3010, 3024, 3036, 3055, 3058, 3062, 3066, 3068, 3071, 3099, 3112, 3122, 3126, 3128, 3137, 3519, 3554, 3799
Zero-point energy: 199.5 kcal/mol
Entropy at 298.15 K (vibrations below 60 cm^-1 counted as 60): 514.6 J/(mol K)
Rotational constants (GHz): 0.914, 0.267, 0.229